# Reaction thermochemistry, calculated (gas phase, 298.15 K, ±3 kJ/mol)

reaction	heat of reaction (kJ/mol)
CC(C)(C)C1OC1C#N + ClCl ⇌ CC(C)(C)C1(Cl)OC1C#N + Cl	-120
CC(C)(C)C1OC1C#N + O ⇌ CC(C)(C)C(O)C(O)C#N	-85